Relaxed molecules, computed positions (Å). Atoms in no particular order

atom	x (Å)	y (Å)	z (Å)
O1	3.416	-1.356	3.563
C2	-0.857	0.974	-0.601
C3	-2.313	-0.269	-2.169
C4	1.014	2.646	-0.716
H5	-1.836	1.271	-0.201
H6	-1.119	-1.357	0.484
H7	0.868	0.016	-2.585
H8	-3.173	0.235	-1.747
H9	-1.625	-0.155	1.666
C10	-0.167	2.196	-1.132
H11	-2.487	-0.957	-2.984
H12	-0.112	-1.384	-3.060
C13	2.244	-1.570	3.346
C14	-0.747	-0.575	1.158
H15	1.692	-2.331	3.929
H16	0.628	-1.296	-1.452
H17	1.942	-0.123	1.726
C18	0.140	-0.718	-2.238
C19	1.453	-0.876	2.326
H20	-0.706	2.709	-1.920
O21	-0.070	0.428	0.443
H22	1.559	2.141	0.067
C23	0.164	-1.189	2.161
C24	-1.083	-0.036	-1.707
H25	1.450	3.532	-1.151
H26	-0.279	-1.955	2.790

Bonds of each atom but hydrogen, with their lengths:
O1: C13 1.211
C2: H5 1.098, C10 1.500, O21 1.417, C24 1.515
C3: H8 1.082, H11 1.081, C24 1.334
C4: C10 1.331, H22 1.079, H25 1.079
C10: C2 1.500, C4 1.331, H20 1.084
C13: O1 1.211, H15 1.106, C19 1.466
C14: H6 1.097, H9 1.098, O21 1.406, C23 1.488
C18: H7 1.090, H12 1.088, H16 1.091, C24 1.498
C19: C13 1.466, H17 1.080, C23 1.337
O21: C2 1.417, C14 1.406
C23: C14 1.488, C19 1.337, H26 1.086
C24: C2 1.515, C3 1.334, C18 1.498

Double bonds: O1=C13, C3=C24, C4=C10, C19=C23

SMILES: C=C[C@H](OC/C=C/C=O)C(=C)C

Atoms in the order of the SMILES: C4, C10, C2, O21, C14, C23, C19, C13, O1, C24, C3, C18

atom	x (Å)	y (Å)	z (Å)
Si1	0.321	0.073	1.785
H2	0.383	2.436	2.509
H3	1.159	-1.732	3.225
H4	2.240	-3.185	-0.817
N5	0.853	-2.102	0.306
C6	0.838	-0.826	0.193
H7	0.980	-0.233	4.152
H8	2.364	-0.452	3.077
H9	-3.327	-0.239	-2.448
N10	-2.462	1.582	-2.845
H11	-1.848	0.246	2.968
H12	-2.087	0.228	1.218
C13	-1.507	-0.205	2.034
C14	-0.166	1.829	-2.177
C15	1.298	-0.652	3.195
H16	0.915	-2.537	-1.801
C17	-2.414	0.336	-2.366
H18	0.639	-3.898	-0.704
H19	1.806	0.783	-0.824
H20	0.124	2.335	0.770
H21	0.703	2.471	-2.120
C22	1.173	-2.959	-0.827
C23	1.136	-0.041	-1.075
H24	-1.325	-1.237	-1.395
C25	-1.287	-0.227	-1.781
C26	0.677	1.900	1.604
H27	-1.720	-1.274	2.075
C28	-0.121	0.529	-1.685
H29	1.740	2.088	1.443
H30	-1.394	3.314	-3.129
C31	-1.344	2.303	-2.743
H32	1.652	-0.655	-1.814

Bonds of each atom but hydrogen, with their lengths:
Si1: C6 1.900, C13 1.866, C15 1.862, C26 1.870
N5: C6 1.281, C22 1.456
C6: Si1 1.900, N5 1.281, C23 1.521
N10: C17 1.336, C31 1.334
C13: Si1 1.866, H11 1.092, H12 1.091, H27 1.091
C14: H21 1.082, C28 1.391, C31 1.390
C15: Si1 1.862, H3 1.089, H7 1.092, H8 1.091
C17: H9 1.082, N10 1.336, C25 1.389
C22: H4 1.091, N5 1.456, H16 1.092, H18 1.087
C23: C6 1.521, H19 1.091, C28 1.509, H32 1.091
C25: C17 1.389, H24 1.082, C28 1.393
C26: Si1 1.870, H2 1.092, H20 1.091, H29 1.091
C28: C14 1.391, C23 1.509, C25 1.393
C31: N10 1.334, C14 1.390, H30 1.083

Double bond: N5=C6
Aromatic bonds: N10:C17, N10:C31, C14:C28, C14:C31, C17:C25, C25:C28

SMILES: C/N=C(\Cc1ccncc1)[Si](C)(C)C

Atoms in the order of the SMILES: C22, N5, C6, C23, C28, C25, C17, N10, C31, C14, Si1, C15, C26, C13